Reaction energies (computed, isolated molecules, 298.15 K, ±2 to 5 kJ/mol)

| reaction | reaction enthalpy (kJ/mol) | ΔG (kJ/mol) | log10 K |
| --- | --- | --- | --- |
| CC(=O)C=CCS + O=C=O -> O=C(O)CC(=O)C=CCS | 39 | 86 | -15.1 |
| CCC(=O)C=CCS + O=CO -> O=C(O)CC(=O)C=CCS + C | -30 | -19 | 3.3 |
| CC(C)CC=CO + CO -> COOC=CCC(C)C + [H][H] | 293 | 307 | -53.8 |
| COOCC(Cl)CC(C)C -> COOC=CCC(C)C + Cl | 61 | 15 | -2.6 |
| CSC1(Cl)C=C1 + Cl -> CSC1C=C1 + ClCl | 134 | 131 | -22.9 |
| ClCSC1C=C1 + Cl -> CSC1C=C1 + ClCl | 118 | 115 | -20.2 |
| CSc1ccncc1C + Cc1ccccc1 -> CSc1ccncc1Cc1ccccc1 + C | -24 | -7 | 1.2 |
| CS(=O)c1ccncc1Cc1ccccc1 + O -> CSc1ccncc1Cc1ccccc1 + OO | 207 | 200 | -35.0 |
| NC(O)C(=O)CC=O + 2 O -> O=CCC(=O)C(O)[N+](=O)[O-] + 3 [H][H] | 465 | 451 | -79.0 |
| COC(O)(CC=O)C(O)[N+](=O)[O-] -> O=CCC(=O)C(O)[N+](=O)[O-] + CO | 55 | -2 | 0.3 |
| NC(=O)CN=CCC(N)Cl + Cl -> NCCC=NCC(N)=O + ClCl | 156 | 150 | -26.3 |
| NCCCNCC(N)=O -> NCCC=NCC(N)=O + [H][H] | 83 | 46 | -8.0 |
| COC(=O)c1cccc(S(C)=O)c1 + O -> COC(=O)c1cccc(SC)c1 + OO | 210 | 204 | -35.7 |
| COC=O + CSc1cccc(C)c1 -> COC(=O)c1cccc(SC)c1 + C | -46 | -32 | 5.7 |
| CC(=O)O + CC(C)c1sc(O)c(S(=O)(=O)Nc2cnc(O)cn2)c1N -> CC(=O)Nc1c(C(C)C)sc(O)c1S(=O)(=O)Nc1cnc(O)cn1 + O | -16 | -6 | 1.1 |
| CC(=O)Nc1c(C(C)(C)Cl)sc(O)c1S(=O)(=O)Nc1cnc(O)cn1 + Cl -> CC(=O)Nc1c(C(C)C)sc(O)c1S(=O)(=O)Nc1cnc(O)cn1 + ClCl | 131 | 125 | -21.9 |